## Bond dissociation enthalpies of N#Cc1ncnn1C=O, computed (isolated molecules, 298.15 K, from a machine-learned potential, ±0.5 kcal/mol)

bond  radicals formed                          bond dissociation enthalpy (kcal/mol)
C-C   [C]#N + O=Cn1[c]ncn1                     131.4
C-H   N#Cc1n[c]nn1C=O + hydrogen atom, [H]     120.1
C-H   N#Cc1ncnn1[C]=O + hydrogen atom, [H]     98.6
C-N   N#CC1=NC=N[N]1 + formyl radical, [CH]=O  92.6